Calculated enthalpies of isomers (isolated molecules, 298.15 K)

C6H5ClN4O3 (±1 kJ/mol)

isomer	relative enthalpy (kJ/mol)
CC(=O)Oc1nnc(/C=N/O)c(Cl)n1	0.0
CC(=O)Oc1nnc(/C=N\O)c(Cl)n1	8.0

C9H9Br (±0.8 kJ/mol)

isomer	relative enthalpy (kJ/mol)
Cc1cccc(/C=C/Br)c1	0.0
Cc1cccc(/C=C\Br)c1	5.2

C12H12N2O2 (±1.1 kJ/mol)

isomer	relative enthalpy (kJ/mol)
N#CC[C@H]1CC[C@@H]1c1ccc([N+](=O)[O-])cc1	0.0
N#CC[C@H]1CC[C@H]1c1ccc([N+](=O)[O-])cc1	6.2

C15H22N2O4S2 (±4 kJ/mol)

isomer	relative enthalpy (kJ/mol)
CSc1cc(NS(=O)(=O)C2CCCC2)cc([N+](=O)[O-])c1C(C)C	0.0
O=S(=O)(c1cnon1)[C@]12COCC[C@H]1[C@H]1CCCC[C@@H]1CCS2	59.7

C14H13N3O3S (±1.3 kJ/mol)

isomer	relative enthalpy (kJ/mol)
O=C(Oc1cccc(/C=N/O)c1)c1snc2c1CCCN2	0.0
O=C(Oc1cccc(/C=N\O)c1)c1snc2c1CCCN2	8.9

C7H9F3O4 (±3 kJ/mol)

isomer	relative enthalpy (kJ/mol)
COC(=O)[C@H](CC(F)(F)F)OC(C)=O	0.0
O=C(CCCO)OC(=O)CC(F)(F)F	25.8
CC(=O)OC[C@H](CC=O)OC(F)(F)F	58.1
O=C(/C=C/[C@H](O)CCO)OC(F)(F)F	104.5
C=C[C@H](CO)OC(=O)COC(F)(F)F	130.0
CC(=O)O[C@H](COC(F)(F)F)[C@@H]1CO1	152.2
COC(=O)[C@]1(COC(F)(F)F)CCO1	160.4
O=C(C[C@H]1CO1)C[C@@H](O)OC(F)(F)F	170.2